## Computed electron affinities of radicals (isolated molecules, 298.15 K, ±0.5 kcal/mol)

radical: anion | electron affinity (kcal/mol)
O=C[C](O)C(=O)OCS: O=C[C-](O)C(=O)OCS | 58.9
[O]C(C=O)C(=O)OCS: O=CC([O-])C(=O)OCS | 69.5
O=CC(O)C(=O)OC[S]: O=CC(O)C(=O)OC[S-] | 65.1